# Proton affinities of COC(C[Si](C)(C)C)=NCc1cccs1, calculated (isolated molecules, 298.15 K, machine-learned potential, ±0.6 kcal/mol)

ion formed,atom,proton affinity (kcal/mol)
COC(C[Si](C)(C)C)=[NH+]Cc1cccs1,N,236.4